Calculated bonds broken and formed (isolated molecules, 298.15 K, bond dissociation enthalpies in kJ/mol, ±3 kJ/mol)

CC(=O)NCCc1cccc(C(C)(C)C)c1 + chlorine, ClCl → CC(=O)NCCl + CC(C)(C)c1cccc(CCl)c1: ΔH -74.7 kJ/mol
  broken: C-C in CC(=O)NCCc1cccc(C(C)(C)C)c1 305.8, Cl-Cl in chlorine, ClCl 242.0
  formed: C-Cl in CC(=O)NCCl 322.6, C-Cl in CC(C)(C)c1cccc(CCl)c1 299.9